Calculated positions (bohr) and forces (hartree/bohr, ±0.00018), a distorted molecule. Atoms in the order of the SMILES, hydrogens last

## C=CO[C@@H](O)/C=C\c1ccncc1

Energy above the relaxed shape: 0.4117 hartree

{"atoms": ["C", "C", "O", "C", "O", "C", "C", "C", "C", "C", "N", "C", "C", "H", "H", "H", "H", "H", "H", "H", "H", "H", "H", "H"],
 "positions": [[-4.257, -5.172, -2.471], [-5.261, -4.241, -0.164], [-4.477, -1.568, 0.99], [-3.183, -0.089, -0.381], [-3.625, 0.614, -2.568], [-2.254, 1.283, 1.769], [-0.089, 2.638, 2.331], [2.345, 1.972, 1.073], [2.536, 1.671, -1.263], [4.985, 1.031, -2.266], [6.883, 1.311, -1.085], [6.922, 2.039, 1.698], [4.864, 2.054, 2.401], [-4.974, -6.86, -2.744], [-3.287, -4.35, -3.472], [-6.107, -5.291, 0.938], [-1.27, -1.486, -0.463], [-4.881, 2.143, -2.191], [-3.947, 1.569, 2.767], [-0.071, 4.049, 3.931], [0.829, 1.599, -2.807], [5.158, 0.52, -4.473], [8.814, 1.617, 2.831], [4.825, 2.811, 4.464]],
 "forces": [[-0.1878, -0.043, 0.28], [0.1515, 0.1413, -0.1603], [-0.1714, -0.1747, 0.0235], [0.2328, -0.1073, 0.0725], [-0.0998, 0.1162, -0.094], [0.0322, 0.1139, 0.0128], [-0.0087, -0.0245, 0.0082], [0.0048, 0.0464, 0.1245], [-0.0445, -0.0428, -0.1797], [-0.0935, -0.0024, -0.1095], [0.169, 0.0096, 0.0885], [0.3177, -0.0726, -0.1795], [-0.3416, 0.0626, 0.2076], [-0.0252, -0.0843, -0.0237], [0.179, 0.1538, -0.1897], [-0.0917, -0.0909, 0.1183], [-0.0196, 0.0261, -0.026], [0.0333, -0.0403, -0.033], [-0.0123, 0.0226, 0.0346], [0.0004, -0.0258, -0.0151], [0.0425, 0.0063, 0.0472], [-0.0063, 0.0084, 0.0492], [-0.0436, 0.0252, -0.0338], [-0.0173, -0.0236, -0.0227]]}